## Computed geometry (gas phase, Å, at the energy minimum)

### COC/C=C/N=[N+]=[N-], C4H7N3O

15
COC/C=C/N=[N+]=[N-]
C -0.67 -1.54 2.00
O -0.32 -0.87 0.81
C -0.02 0.49 1.06
C 0.33 1.18 -0.21
C 0.34 0.57 -1.40
N 0.69 1.28 -2.56
N 0.66 0.63 -3.61
N 0.68 0.14 -4.64
H -1.55 -1.09 2.46
H 0.15 -1.52 2.72
H -0.89 -2.57 1.73
H -0.89 0.98 1.52
H 0.81 0.56 1.77
H 0.60 2.23 -0.15
H 0.08 -0.48 -1.50

Rotational constants (GHz): 6.397, 0.785, 0.706

### COC/C=C\N=[N+]=[N-], C4H7N3O

15
COC/C=C\N=[N+]=[N-]
C 1.00 0.86 -1.74
O -0.32 0.47 -2.02
C -0.84 -0.41 -1.04
C -1.13 0.30 0.25
C -0.58 0.00 1.42
N 0.35 -1.05 1.56
N 0.79 -1.22 2.70
N 1.27 -1.48 3.70
H 1.07 1.41 -0.79
H 1.32 1.51 -2.55
H 1.66 -0.01 -1.68
H -0.15 -1.24 -0.87
H -1.76 -0.81 -1.46
H -1.83 1.12 0.21
H -0.83 0.55 2.32

Rotational constants (GHz): 5.343, 0.920, 0.847

### O=CCC(=O)Nc1ncn[nH]1, C5H6N4O2

17
O=CCC(=O)Nc1ncn[nH]1
O -1.14 2.68 0.19
C -0.39 2.88 -0.74
C 0.53 1.86 -1.36
C 0.60 0.44 -0.85
O 1.36 -0.36 -1.37
N -0.22 0.11 0.18
C -0.26 -1.14 0.76
N -1.05 -1.46 1.77
C -0.73 -2.77 1.96
N 0.18 -3.26 1.15
N 0.47 -2.19 0.37
H -0.34 3.87 -1.21
H 1.55 2.27 -1.33
H 0.30 1.81 -2.43
H -0.82 0.83 0.57
H -1.18 -3.37 2.73
H 1.15 -2.20 -0.38

Rotational constants (GHz): 2.641, 0.677, 0.541

### CCO[C@H](C(N)=O)c1c(/N=N/c2ncc(S(N)(=O)=O)o2)nsc1F, C10H11FN6O5S2

35
CCO[C@H](C(N)=O)c1c(/N=N/c2ncc(S(N)(=O)=O)o2)nsc1F
C -4.18 1.53 1.44
C -2.74 1.97 1.59
O -1.95 1.19 0.71
C -0.59 1.56 0.68
C 0.05 1.00 -0.60
N -0.81 0.43 -1.45
O 1.25 1.15 -0.82
C 0.11 1.13 1.95
C 0.63 -0.16 2.25
N 0.70 -1.05 1.17
N 1.44 -2.06 1.31
C 1.65 -2.63 0.05
N 2.30 -3.72 -0.24
C 2.42 -3.69 -1.62
C 1.84 -2.55 -2.08
S 1.75 -1.61 -3.55
N 2.53 -0.24 -3.20
O 2.48 -2.32 -4.54
O 0.38 -1.26 -3.72
O 1.32 -1.88 -1.02
N 1.11 -0.38 3.46
S 0.96 0.99 4.34
C 0.26 1.89 3.07
F -0.09 3.16 3.21
H -4.52 1.70 0.42
H -4.82 2.10 2.11
H -4.28 0.48 1.67
H -2.62 3.03 1.35
H -2.41 1.82 2.62
H -0.50 2.65 0.60
H -1.76 0.29 -1.14
H -0.47 -0.03 -2.28
H 2.93 -4.46 -2.17
H 3.53 -0.35 -3.13
H 2.11 0.30 -2.44

Rotational constants (GHz): 0.366, 0.131, 0.111

### c1nncc(CCC[C@H]2CCCCS2)n1, C11H17N3S

32
c1nncc(CCC[C@H]2CCCCS2)n1
C 0.30 -4.72 2.69
N 0.50 -5.70 1.82
N 1.09 -5.39 0.66
C 1.45 -4.13 0.46
C 1.23 -3.12 1.41
C 1.61 -1.70 1.15
C 0.43 -0.92 0.55
C 0.80 0.54 0.31
C -0.34 1.39 -0.23
C 0.07 2.86 -0.33
C -1.04 3.77 -0.84
C -1.54 3.39 -2.23
C -2.08 1.97 -2.27
S -0.83 0.74 -1.86
N 0.64 -3.43 2.55
H -0.18 -5.00 3.61
H 1.93 -3.92 -0.49
H 2.46 -1.66 0.47
H 1.90 -1.25 2.10
H 0.12 -1.39 -0.38
H -0.42 -0.98 1.24
H 1.64 0.60 -0.38
H 1.13 0.99 1.25
H -1.21 1.30 0.43
H 0.38 3.19 0.66
H 0.94 2.93 -0.99
H -0.69 4.80 -0.85
H -1.88 3.73 -0.14
H -0.72 3.48 -2.95
H -2.32 4.08 -2.54
H -2.93 1.87 -1.58
H -2.43 1.71 -3.27

Rotational constants (GHz): 1.585, 0.182, 0.173

### NC(=O)[C@H]1CC(=O)N(C=O)C1, C6H8N2O3

19
NC(=O)[C@H]1CC(=O)N(C=O)C1
N -1.17 2.73 0.81
C -0.82 1.85 -0.16
O -0.74 2.16 -1.34
C -0.52 0.44 0.31
C -1.21 -0.62 -0.54
C -0.27 -1.80 -0.51
O -0.51 -2.95 -0.78
N 0.97 -1.31 -0.11
C 2.11 -2.09 -0.02
O 3.19 -1.64 0.28
C 0.98 0.12 0.13
H -1.25 2.46 1.77
H -1.37 3.68 0.54
H -0.79 0.31 1.36
H -2.20 -0.91 -0.19
H -1.28 -0.28 -1.57
H 1.92 -3.14 -0.26
H 1.58 0.35 1.01
H 1.39 0.65 -0.73

Rotational constants (GHz): 1.986, 0.706, 0.577